Computed isomers of C6H7NO (isolated molecules, 298.15 K, ±1.5 kJ/mol)

isomer,enthalpy above the lowest of these (kJ/mol)
C=C(/C=C/O)CC#N,0
C=C(/C=C/C#N)CO,13